# Computed tautomeric equilibria (gas phase, 298.15 K, machine-learned potential, ±0.4 kcal/mol)

tautomer A: tautomer B | ΔH (A to B) (kcal/mol) | ΔG (A to B) (kcal/mol)
O=CCC(=O)CC=O: O=CCC(=O)C=CO | -3.9 | -3.1
O=CCC(=O)CC=O: O=C(C=CO)C=CO | -8.7 | -6.2
O=CCC(=O)CC=O: O=CC=C(O)C=CO | 2.6 | 3.6
O=CCC(=O)CC=O: O=CC=C(O)CC=O | -3.3 | -2.6